## Calculated geometry (isolated molecules, Å, at the energy minimum)

### C#CC[C@H](/C=C\OC(F)(F)F)OC=C, C9H9F3O2

Rotational constants (GHz): 0.876, 0.463, 0.343

23
C#CC[C@H](/C=C\OC(F)(F)F)OC=C
H 0.3990 1.8565 -1.1787
H -1.0926 0.5908 2.8266
H 1.7319 3.3481 1.1800
H -0.7061 0.8552 0.3926
C -2.1304 -2.1739 1.5684
O -0.3522 -0.5668 -1.5991
C -0.5313 -0.1648 2.2778
H 1.8950 -0.7560 0.8345
C -0.6249 -1.2981 -2.6977
O 0.8268 1.6032 1.5596
H 0.2678 -0.5181 2.9309
C 0.9313 2.6206 -0.6357
C 0.0893 0.4978 1.0483
H 1.4224 -1.6575 -1.3748
H 1.2820 3.4811 -1.1823
C 0.9948 -0.4461 0.3213
F -1.6995 -0.7918 -3.2652
H -2.7715 -2.9687 1.2784
F -0.8537 -2.5774 -2.4053
C -1.4082 -1.2715 1.9082
C 0.7681 -0.9565 -0.8800
F 0.3766 -1.2734 -3.5798
C 1.1853 2.5675 0.6715

### CC(=O)O[C@H](C)c1ccc(C(F)(F)F)cc1, C11H11F3O2

Rotational constants (GHz): 1.108, 0.243, 0.232

27
CC(=O)O[C@H](C)c1ccc(C(F)(F)F)cc1
C 0.3519 1.1421 1.1018
C 2.3987 0.0721 -1.6292
H 1.1136 1.7653 -1.2742
H 2.7186 0.4266 -2.6068
F -1.3456 -0.1311 4.6456
H -2.2698 -0.5114 -3.1235
C -1.8915 0.4528 -3.4587
C -0.9789 1.0114 -2.4098
C 0.2940 -1.1275 0.3127
H 0.4301 -1.8471 -0.4831
H 0.5199 2.1934 0.9139
H 2.3336 -1.0141 -1.6552
C 0.5552 0.2230 0.0789
F -1.6388 -2.1121 3.8491
H 3.1426 0.3552 -0.8869
C -0.7674 -1.0994 3.9293
C -0.3381 -0.6237 2.5744
O -1.1966 1.9848 -1.7368
C 1.0605 0.6780 -1.2660
F 0.2746 -1.5458 4.6477
H -0.3582 -2.5982 1.7327
H -2.7181 1.1355 -3.6176
H -1.3447 0.2909 -4.3843
C -0.0877 0.7236 2.3525
C -0.1521 -1.5529 1.5542
O 0.1425 0.2674 -2.3032
H -0.2483 1.4414 3.1425

### CC[C@H]1CCN[C@H]1NC(C)=O, C8H16N2O

Rotational constants (GHz): 1.425, 0.814, 0.590

27
CC[C@H]1CCN[C@H]1NC(C)=O
H -2.3259 1.7983 -0.3496
C -0.4011 -0.9736 -0.3653
H -2.3520 0.3923 -2.6378
H 1.2342 -0.5787 -1.6142
H -3.1188 -0.3270 -1.2136
H -1.7995 -0.1540 1.0113
C -0.6622 2.0457 2.1388
H 3.4504 -0.8584 -1.4038
H -1.0594 2.8324 1.4971
N 1.0181 -0.8677 -0.6765
H 4.0400 -0.9692 0.2676
C 0.0050 0.9453 1.3245
H 0.4631 0.2120 1.9894
H -1.4896 1.6470 2.7272
H 3.6975 -2.4382 -0.6338
H -0.7952 1.6444 -1.2240
C -2.1700 0.0336 -1.6261
H -0.5153 -1.8848 0.2223
C -0.9740 0.2352 0.4049
N -1.1278 -0.9974 -1.6312
O 1.7303 -1.9379 1.1817
C 1.9763 -1.4364 0.0953
H 0.8128 1.3691 0.7239
C 3.3758 -1.4117 -0.4702
C -1.5822 1.0896 -0.7067
H 0.0444 2.5056 2.8280
H -1.4749 -1.9152 -1.8593

### CN(C)/C=C\OCOc1ccccc1, C11H15NO2

Rotational constants (GHz): 1.848, 0.272, 0.258

29
CN(C)/C=C\OCOc1ccccc1
H 1.0811 -4.4803 -2.2211
H -1.1538 -1.5680 0.6597
H -1.8928 1.6980 3.4897
C -0.3803 3.6974 0.5629
H 0.0452 4.2432 -0.2674
C 0.4655 -3.7941 -2.8179
C -1.2776 4.3216 1.4175
C -1.4818 2.2722 2.6719
H 0.8832 -3.7412 -3.8215
H -1.2344 -3.0461 -1.1331
H -2.5318 4.0715 3.1450
H -1.5481 5.3560 1.2637
H 0.6398 1.8785 0.0472
H 2.1767 -1.9186 -3.1923
O 0.5734 -0.5318 0.1043
H -0.5406 -4.2021 -2.8857
C -0.5748 1.6573 1.8119
H 1.6644 0.4438 1.4630
O -0.2901 0.3456 2.0969
C -0.3940 -2.3655 -1.1235
C -1.8305 3.5989 2.4721
N 0.4167 -2.4606 -2.2474
C -0.3608 -1.5343 -0.0730
H 2.3874 -2.3105 -1.4745
H 1.6288 -0.7835 -1.9503
C 0.8114 -0.2338 1.4506
H 1.0193 -1.1437 2.0120
C -0.0251 2.3618 0.7457
C 1.7236 -1.8319 -2.2063